Electron affinities of radicals, calculated (isolated molecules, 298.15 K, ±0.02 eV)

| radical | anion | electron affinity (eV) |
| --- | --- | --- |
| O=CO[N]C1CCSC1 | O=CO[N-]C1CCSC1 | 1.712 |
| [O]B(OC=O)c1nc(Cl)ns1 | O=COB([O-])c1nc(Cl)ns1 | 4.635 |